Calculated conformers of O=CCC(=O)c1ccco1 (isolated molecules, atoms numbered as in the SMILES, hydrogens last, from a machine-learned potential, ±0.1 kcal/mol)

{"conformer": "1", "shape": "O1-C2-C3-C4 -139°; C2-C3-C4-O5 -57°; C3-C4-C6-C7 -178°", "relative_energy_kcal_per_mol": 0.00}
{"conformer": "2", "shape": "O1-C2-C3-C4 -128°; C2-C3-C4-O5 3°; C3-C4-C6-C7 -179°", "relative_energy_kcal_per_mol": 0.07}
{"conformer": "3", "shape": "O1-C2-C3-C4 -1°; C2-C3-C4-O5 106°; C3-C4-C6-C7 176°", "relative_energy_kcal_per_mol": 0.18}
{"conformer": "4", "shape": "O1-C2-C3-C4 -136°; C2-C3-C4-O5 -8°; C3-C4-C6-C7 -2°", "relative_energy_kcal_per_mol": 1.39}
{"conformer": "5", "shape": "O1-C2-C3-C4 -5°; C2-C3-C4-O5 -102°; C3-C4-C6-C7 0°", "relative_energy_kcal_per_mol": 2.07}